A distorted molecule, computed positions (Å) and forces (kJ/mol/Å, ±0.9). Atoms in the order of the SMILES, hydrogens last

NC(=O)[SiH2]Cc1ccc(C(F)(F)F)cc1:

Energy above the relaxed shape: 28.3 kJ/mol

{"atoms": ["N", "C", "O", "Si", "C", "C", "C", "C", "C", "C", "F", "F", "F", "C", "C", "H", "H", "H", "H", "H", "H", "H", "H", "H", "H"],
 "positions": [[-2.141, 2.591, -1.124], [-2.505, 1.634, -0.235], [-2.709, 1.885, 0.947], [-2.738, -0.171, -0.814], [-1.862, -1.234, 0.452], [-0.387, -0.955, 0.444], [0.441, -1.766, -0.411], [1.832, -1.421, -0.411], [2.347, -0.383, 0.356], [3.803, -0.042, 0.272], [4.555, -1.117, 0.004], [4.261, 0.493, 1.408], [4.049, 0.85, -0.702], [1.505, 0.372, 1.165], [0.147, 0.086, 1.207], [-1.995, 3.531, -0.794], [-1.89, 2.357, -2.065], [-4.188, -0.443, -0.855], [-2.158, -0.369, -2.162], [-2.06, -2.286, 0.24], [-2.298, -0.998, 1.425], [0.076, -2.515, -0.956], [2.488, -2.011, -1.033], [1.909, 1.173, 1.765], [-0.511, 0.679, 1.83]],
 "forces": [[-0.3, -0.4, 1.2], [-0.8, -0.5, -0.3], [0.5, 0.2, -0.6], [-2.0, -0.2, 1.3], [-7.2, 9.0, 10.0], [19.8, -120.8, -104.3], [261.8, 507.5, 366.8], [-134.1, -93.1, -48.9], [-24.8, -9.1, -3.0], [-0.3, -7.5, -6.3], [-0.4, 3.4, 1.1], [-1.0, -0.1, 0.3], [-0.1, -0.3, 1.0], [-2.6, 0.0, 2.1], [12.0, -15.9, -18.1], [0.6, 1.3, 0.1], [0.2, -0.6, -0.7], [0.1, 0.6, -0.1], [0.1, 0.0, 0.0], [-1.1, 1.0, 1.3], [-3.1, -0.3, -0.5], [-133.3, -274.6, -199.9], [16.3, 4.5, 0.5], [0.6, 1.6, 1.0], [-0.6, -5.4, -4.1]]}

Bond to hydrogen, length, relaxed length, force on H away from its neighbour:
N1–H16 1.007 1.007 1.3
N1–H17 1.002 1.002 0.8
Si4–H18 1.476 1.476 -0.2
Si4–H19 1.481 1.481 0.0
C5–H20 1.091 1.091 -1.0
C5–H21 1.092 1.092 0.7
C7–H22 0.996 1.082 364.9
C8–H23 1.079 1.079 7.2
C14–H24 1.079 1.079 2.0
C15–H25 1.083 1.083 -5.0